Calculated electron affinities of radicals (gas phase, 298.15 K, ±0.5 kcal/mol)

radical	anion	electron affinity (kcal/mol)
[CH2]C(=O)OC(C)CCC(C)(C)C	[CH2-]C(=O)OC(C)CCC(C)(C)C	41.2
[C]#CC1CCN(Cl)CC1	[C-]#CC1CCN(Cl)CC1	73.6
[CH2]C(=O)NCC(=O)OCCF	[CH2-]C(=O)NCC(=O)OCCF	44.0
CC(=O)[N]CC(=O)OCCF	CC(=O)[N-]CC(=O)OCCF	72.0
CC(=O)N[CH]C(=O)OCCF	CC(=O)N[CH-]C(=O)OCCF	42.7
CN(C)[CH]C(=O)CS	CN(C)[CH-]C(=O)CS	35.6
CN(C)CC(=O)[CH]S	CN(C)CC(=O)[CH-]S	41.5
CN(C)CC(=O)C[S]	CN(C)CC(=O)C[S-]	54.8
O=C([CH]F)Oc1ccccc1	O=C([CH-]F)Oc1ccccc1	48.9
[O]C(=O)C1CC(F)CO1	O=C([O-])C1CC(F)CO1	87.5
O=C(O)[C]1CC(F)CO1	O=C(O)[C-]1CC(F)CO1	29.9
[O]C(=O)COC(=O)CCl	O=C([O-])COC(=O)CCl	94.4
O=C(O)[CH]OC(=O)CCl	O=C(O)[CH-]OC(=O)CCl	48.7
O=C(O)COC(=O)[CH]Cl	O=C(O)COC(=O)[CH-]Cl	65.7
CC#C[CH]C(=O)CCC#N	CC#C[CH-]C(=O)CCC#N	53.8
CC#CCC(=O)[CH]CC#N	CC#CCC(=O)[CH-]CC#N	57.0
CC#CCC(=O)C[CH]C#N	CC#CCC(=O)C[CH-]C#N	41.8
CC(C)(C)CC=CC(=O)[CH]F	CC(C)(C)CC=CC(=O)[CH-]F	45.4
[CH2]C(=O)NCOC(=O)C(N)C#N	[CH2-]C(=O)NCOC(=O)C(N)C#N	55.4
CC(=O)[N]COC(=O)C(N)C#N	CC(=O)[N-]COC(=O)C(N)C#N	85.9
CC(=O)NCOC(=O)[C](N)C#N	CC(=O)NCOC(=O)[C-](N)C#N	53.9
CC(=O)NCOC(=O)C([NH])C#N	CC(=O)NCOC(=O)C([NH-])C#N	53.2
[CH2]C(=O)Nc1ncccc1[N+](=O)[O-]	[CH2-]C(=O)Nc1ncccc1[N+](=O)[O-]	52.7
CC(=O)[N]c1ncccc1[N+](=O)[O-]	CC(=O)[N-]c1ncccc1[N+](=O)[O-]	79.5
[CH2]C(=O)NCOC(=O)C[N+](=O)[O-]	[CH2-]C(=O)NCOC(=O)C[N+](=O)[O-]	51.7
CC(=O)[N]COC(=O)C[N+](=O)[O-]	CC(=O)[N-]COC(=O)C[N+](=O)[O-]	80.5